Calculated reaction enthalpies from bond strengths (isolated molecules, 298.15 K, bond dissociation enthalpies in kJ/mol, from a machine-learned potential, ±3 kJ/mol)

COC(=O)C1CCCCC1C(C)(C)C + chloromethane, CCl → methane, C + COC(=O)C1(Cl)CCCCC1C(C)(C)C: ΔH -11 kJ/mol
  broken: H-C in COC(=O)C1CCCCC1C(C)(C)C 382, C-Cl in chloromethane, CCl 350
  formed: H-C in methane, C 438, C-Cl in COC(=O)C1(Cl)CCCCC1C(C)(C)C 305